## Electron affinities of radicals (calculated, gas phase, 298.15 K, ±2 kJ/mol)

{"radical": "[NH]c1ccc(CC(N)(O)B(O)O)cc1", "anion": "[NH-]c1ccc(CC(N)(O)B(O)O)cc1", "electron_affinity_kj_per_mol": 202}
{"radical": "[NH]C(O)(Cc1ccc(N)cc1)B(O)O", "anion": "[NH-]C(O)(Cc1ccc(N)cc1)B(O)O", "electron_affinity_kj_per_mol": 153}
{"radical": "Nc1ccc(CC(N)([O])B(O)O)cc1", "anion": "Nc1ccc(CC(N)([O-])B(O)O)cc1", "electron_affinity_kj_per_mol": 233}
{"radical": "[NH]c1ccc(CC(N)(O)Br)cc1", "anion": "[NH-]c1ccc(CC(N)(O)Br)cc1", "electron_affinity_kj_per_mol": 195}
{"radical": "[C]#CC(C)(O)O", "anion": "[C-]#CC(C)(O)O", "electron_affinity_kj_per_mol": 339}
{"radical": "C#CC(C)([O])O", "anion": "C#CC(C)([O-])O", "electron_affinity_kj_per_mol": 274}
{"radical": "[C]#CCC(C)(O)O", "anion": "[C-]#CCC(C)(O)O", "electron_affinity_kj_per_mol": 341}
{"radical": "C#CCC(C)([O])O", "anion": "C#CCC(C)([O-])O", "electron_affinity_kj_per_mol": 259}
{"radical": "[C]#CCC(O)(O)Cc1ccc(F)cc1", "anion": "[C-]#CCC(O)(O)Cc1ccc(F)cc1", "electron_affinity_kj_per_mol": 351}
{"radical": "C#CCC([O])(O)Cc1ccc(F)cc1", "anion": "C#CCC([O-])(O)Cc1ccc(F)cc1", "electron_affinity_kj_per_mol": 295}
{"radical": "[C]#CCC(O)(O)c1ccc(C)cc1", "anion": "[C-]#CCC(O)(O)c1ccc(C)cc1", "electron_affinity_kj_per_mol": 348}
{"radical": "C#CCC([O])(O)c1ccc(C)cc1", "anion": "C#CCC([O-])(O)c1ccc(C)cc1", "electron_affinity_kj_per_mol": 284}
{"radical": "[C]#CCCC(O)(O)CC#N", "anion": "[C-]#CCCC(O)(O)CC#N", "electron_affinity_kj_per_mol": 370}
{"radical": "C#CCCC([O])(O)CC#N", "anion": "C#CCCC([O-])(O)CC#N", "electron_affinity_kj_per_mol": 328}
{"radical": "C#CCCC(O)(O)[CH]C#N", "anion": "C#CCCC(O)(O)[CH-]C#N", "electron_affinity_kj_per_mol": 199}
{"radical": "[C]#CCCC(O)(O)NC(C)=O", "anion": "[C-]#CCCC(O)(O)NC(C)=O", "electron_affinity_kj_per_mol": 355}
{"radical": "C#CCCC([O])(O)NC(C)=O", "anion": "C#CCCC([O-])(O)NC(C)=O", "electron_affinity_kj_per_mol": 331}
{"radical": "C#CCCC(O)(O)[N]C(C)=O", "anion": "C#CCCC(O)(O)[N-]C(C)=O", "electron_affinity_kj_per_mol": 350}
{"radical": "C#CCCC(O)(O)NC([CH2])=O", "anion": "C#CCCC(O)(O)NC([CH2-])=O", "electron_affinity_kj_per_mol": 222}